Calculated positions (Å), displacements from the relaxed shape (Å), forces (eV/Å, ±0.009) and work on the way back, half of force times distance (eV), distorted molecules. Atoms in the order of the SMILES, hydrogens last

C=CCO[C@@H](C=C)c1ccc(Cl)cc1

27
positions, displacements, forces, work
C 1.199 -3.092 0.534 0.013 0.018 0.019 -1.415 -1.820 -1.735 0.042
C -0.107 -2.900 0.238 -0.018 -0.002 0.040 1.350 -0.080 -0.174 0.016
C -0.924 -1.787 0.789 -0.017 0.001 0.010 0.940 0.304 -0.103 0.008
O -1.496 -0.967 -0.202 -0.003 -0.006 0.017 0.037 0.486 -0.908 0.009
C -0.553 -0.225 -0.969 -0.008 0.006 0.006 0.547 0.084 -0.297 0.003
C -1.251 0.488 -2.103 0.012 0.005 -0.022 -0.563 -0.948 1.416 0.021
C -2.563 0.427 -2.264 0.015 -0.013 0.020 -0.533 0.238 -0.420 0.010
C 0.222 0.765 -0.128 0.002 0.010 -0.015 -0.668 0.077 0.485 0.004
C 1.587 0.783 -0.131 -0.022 0.012 -0.027 1.682 0.679 0.847 0.026
C 2.333 1.703 0.687 0.025 0.021 0.003 -1.977 -1.223 -0.896 0.039
C 1.630 2.551 1.480 0.035 -0.020 0.007 -1.945 1.199 0.568 0.044
Cl 2.441 3.746 2.446 -0.010 0.041 -0.019 0.117 -0.131 0.022 0.003
C 0.188 2.581 1.504 -0.017 0.014 0.018 1.664 -1.555 -1.191 0.036
C -0.477 1.654 0.710 -0.001 -0.007 0.022 -0.084 0.489 0.070 0.001
H 1.690 -2.464 1.202 -0.011 -0.002 -0.011 0.862 0.937 1.062 0.012
H 1.752 -3.955 0.083 0.007 -0.019 -0.014 -0.517 1.003 0.536 0.015
H -0.588 -3.520 -0.499 0.005 0.025 0.013 -0.139 -0.277 -0.081 0.004
H -1.752 -2.185 1.324 0.002 0.002 -0.012 -0.658 -0.181 0.600 0.004
H -0.287 -1.180 1.436 0.009 0.012 -0.027 -0.108 -0.015 0.317 0.005
H 0.231 -0.858 -1.413 0.045 0.062 0.006 -0.370 -0.343 0.088 0.019
H -0.643 1.081 -2.733 -0.018 0.009 -0.005 0.586 0.443 -0.547 0.002
H -3.237 -0.134 -1.636 -0.016 0.009 0.006 0.254 -0.115 0.151 0.002
H -3.018 0.970 -3.072 0.007 -0.019 0.028 -0.118 0.138 -0.216 0.005
H 2.172 0.072 -0.698 0.015 0.010 0.013 -0.186 -0.063 -0.205 0.003
H 3.376 1.700 0.717 -0.012 0.001 0.024 1.372 -0.048 -0.119 0.010
H -0.341 3.278 2.089 -0.013 0.009 -0.022 -0.353 0.673 0.663 0.002
H -1.565 1.621 0.692 -0.007 -0.025 0.008 0.226 0.054 0.068 0.001

Sum of the work: 0.346 eV. Energy above the relaxed shape: 0.345 eV

CC(C)/C=C\c1ccc(C(F)(F)F)cc1

28
positions, displacements, forces, work
C 2.139 2.484 0.516 0.000 0.000 0.000 0.001 -0.004 -0.010 0.000
C 0.896 2.181 -0.321 0.000 0.000 0.000 -0.008 -0.012 -0.021 0.000
C 0.296 3.477 -0.864 0.000 0.000 0.000 0.023 0.002 0.014 0.000
C 1.239 1.272 -1.463 0.000 0.000 0.000 0.012 0.017 -0.011 0.000
C 0.882 -0.005 -1.648 0.000 0.000 0.000 -0.003 0.012 0.026 0.000
C 0.093 -0.852 -0.737 0.000 0.000 0.000 0.011 0.001 0.001 0.000
C -0.855 -1.727 -1.277 0.000 0.000 0.000 0.002 0.000 0.033 0.000
C -1.625 -2.545 -0.460 0.000 0.000 0.000 -0.006 -0.007 -0.040 0.000
C -1.443 -2.505 0.916 0.000 0.000 0.000 -0.009 0.007 -0.046 0.000
C -2.234 -3.404 1.817 0.000 0.000 0.000 -0.023 -0.028 -0.012 0.000
F -1.512 -4.460 2.224 0.000 0.000 0.000 -0.005 0.018 -0.005 0.000
F -2.637 -2.768 2.924 0.000 0.000 0.000 0.019 0.008 0.002 0.000
F -3.326 -3.888 1.217 0.000 0.000 0.000 0.021 0.007 0.007 0.000
C -0.486 -1.663 1.472 0.000 0.000 0.000 -0.529 -0.045 -3.775 0.000
C 0.276 -0.846 0.650 0.000 0.000 0.000 -0.045 -0.031 -0.101 0.000
H 2.899 2.971 -0.096 0.000 0.000 0.000 0.002 -0.005 -0.001 0.000
H 2.576 1.574 0.927 0.000 0.000 0.000 0.003 -0.005 0.001 0.000
H 1.893 3.151 1.342 0.000 0.000 0.000 -0.006 0.014 0.012 0.000
H 0.151 1.698 0.312 0.000 0.000 0.000 0.003 0.001 0.005 0.000
H 0.058 4.161 -0.050 0.000 0.000 0.000 -0.008 0.002 0.000 0.000
H -0.615 3.284 -1.428 0.000 0.000 0.000 -0.012 -0.005 -0.008 0.000
H 1.005 3.977 -1.526 0.000 0.000 0.000 0.003 0.005 0.001 0.000
H 1.826 1.737 -2.252 0.000 0.000 0.000 -0.011 -0.006 0.010 0.000
H 1.168 -0.476 -2.581 0.000 0.000 0.000 0.001 -0.012 -0.014 0.000
H -0.996 -1.757 -2.349 0.000 0.000 0.000 -0.001 0.000 -0.001 0.000
H -2.363 -3.205 -0.890 0.000 0.000 0.000 -0.001 0.000 -0.003 0.000
H -0.348 -1.650 2.456 -0.012 -0.001 -0.086 0.554 0.058 3.919 0.172
H 1.037 -0.216 1.085 0.000 0.000 0.000 0.012 0.010 0.017 0.000

Sum of the work: 0.172 eV. Energy above the relaxed shape: 0.159 eV

O=CN(CCCl)Cc1ccco1

22
positions, displacements, forces, work
O -2.205 0.228 2.288 -0.012 0.042 -0.161 -2.647 3.117 15.546 1.170
C -1.841 -0.048 1.299 0.209 -0.060 0.045 -3.177 -0.911 -12.897 0.595
N -0.684 -0.356 0.818 0.209 0.036 0.141 -7.198 -0.197 -11.430 1.562
C 0.345 -0.652 1.436 0.071 -0.095 -0.085 -1.079 0.073 14.519 0.659
C 0.383 -1.979 2.270 0.122 -0.117 -0.019 -2.098 6.510 6.119 0.567
Cl 0.332 -3.225 1.310 -0.016 0.041 0.127 0.373 -5.455 -3.616 0.344
C -0.710 -0.520 -0.833 0.063 0.017 -0.071 4.822 -0.824 4.350 0.010
C 0.190 0.531 -1.302 0.090 0.034 0.074 2.086 -0.907 -2.985 0.032
C 1.313 0.490 -2.157 0.021 0.049 -0.138 -0.633 -3.757 2.022 0.238
C 1.586 1.824 -2.529 -0.047 0.032 -0.174 0.581 -1.823 0.667 0.101
C 0.688 2.545 -1.908 0.067 -0.013 -0.024 -2.640 1.968 1.091 0.114
O -0.256 1.781 -1.240 0.070 -0.007 0.045 0.516 1.905 0.090 -0.013
H -2.836 0.127 0.592 0.026 -0.034 0.064 2.679 -0.993 -0.900 -0.023
H 0.308 0.269 2.283 0.015 0.014 0.034 1.263 -2.258 -1.197 0.027
H 1.110 -0.608 0.964 -0.052 -0.119 0.069 9.502 0.797 -5.849 0.496
H 1.258 -1.781 2.998 0.136 0.146 0.050 -1.089 -1.163 -1.206 0.189
H -0.645 -1.973 2.986 0.008 -0.011 0.123 2.792 0.109 -1.691 0.093
H -1.611 -0.272 -1.149 0.168 0.207 0.032 -4.406 0.479 -1.040 0.337
H -0.359 -1.540 -1.072 0.009 -0.020 -0.070 -0.333 0.652 0.056 0.010
H 1.839 -0.547 -2.236 -0.016 -0.095 -0.008 -0.693 2.423 -0.429 0.108
H 2.469 2.254 -2.824 -0.040 0.113 0.047 1.778 0.593 -1.384 0.035
H 0.622 3.624 -1.845 0.192 0.009 0.048 -0.400 -0.338 0.164 0.036

Sum of the work: 6.686 eV. Energy above the relaxed shape: 6.598 eV

CS[C@@H]1CCC=C[C@@H]1c1ccc(F)cc1

30
positions, displacements, forces, work
C 0.882 -0.948 2.393 0.089 -0.031 0.025 -1.428 0.254 -3.232 0.108
S 0.639 0.896 2.391 -0.120 0.009 0.045 1.984 -0.410 1.435 0.089
C -0.559 1.277 1.202 -0.070 0.000 0.115 1.770 -3.214 -3.975 0.291
C -1.743 0.416 1.193 -0.003 0.000 0.026 -1.911 -2.088 -1.580 0.018
C -2.850 1.010 0.317 0.006 -0.028 -0.014 2.600 5.694 2.017 0.086
C -2.322 1.546 -0.966 0.039 0.032 0.037 -10.288 -0.706 1.677 0.181
C -1.183 1.597 -1.325 -0.114 -0.048 -0.014 13.557 2.377 -3.482 0.805
C -0.026 1.396 -0.414 -0.084 0.049 -0.056 1.691 -0.115 2.548 0.145
C 0.806 0.277 -0.860 -0.035 0.156 -0.080 2.152 -2.897 0.866 0.298
C 2.187 0.151 -0.571 -0.039 0.060 0.029 -1.252 -4.076 -2.571 0.135
C 2.966 -1.011 -0.854 -0.002 0.033 0.053 -2.449 -0.812 -1.337 0.046
C 2.263 -2.122 -1.455 -0.041 0.027 -0.049 1.543 -0.539 0.599 0.054
F 3.048 -3.280 -1.681 0.035 -0.028 0.025 -1.476 1.756 0.100 0.049
C 0.872 -2.113 -1.688 -0.067 0.040 -0.066 1.305 -0.791 0.372 0.072
C 0.282 -0.917 -1.306 0.067 0.090 0.003 -4.771 -0.431 -0.940 0.181
H 1.498 -1.260 3.225 -0.047 -0.080 0.115 0.696 0.262 -0.344 0.047
H 1.143 -1.292 1.243 0.059 0.040 -0.164 -0.220 0.525 3.381 0.273
H -0.117 -1.306 2.644 0.047 0.021 -0.039 0.051 -0.395 -0.253 -0.002
H -0.768 2.243 1.308 0.003 -0.056 -0.049 -1.119 3.953 1.164 0.141
H -1.505 -0.615 0.686 0.011 -0.029 -0.111 -0.238 1.624 1.446 0.105
H -2.206 0.315 2.167 -0.152 0.000 -0.039 0.391 -0.546 0.398 0.037
H -3.413 1.903 0.898 -0.120 0.020 0.027 1.534 -1.412 -0.988 0.119
H -3.640 0.457 0.173 0.026 0.135 -0.016 -3.790 -3.718 -0.949 0.293
H -2.956 1.825 -1.768 0.150 0.052 -0.022 -1.630 0.101 -0.199 0.117
H -0.662 1.979 -2.295 0.125 0.002 0.009 -2.097 -0.686 1.102 0.127
H 0.822 2.151 -0.399 0.065 -0.036 -0.011 -1.835 0.388 0.001 0.067
H 2.719 0.839 -0.136 -0.007 -0.120 0.059 2.441 4.277 2.299 0.197
H 4.050 -1.077 -0.728 0.012 0.001 0.039 -0.566 0.107 0.175 0.000
H 0.241 -2.997 -2.029 -0.222 0.035 0.001 1.265 1.342 0.479 0.117
H -0.884 -0.951 -1.357 -0.033 0.039 0.130 2.090 0.173 -0.207 0.045

Sum of the work: 4.240 eV. Energy above the relaxed shape: 4.226 eV